Heats of reaction, computed (isolated molecules, 298.15 K, from a machine-learned potential, ±0.7 kcal/mol)

| reaction | type | heat of reaction (kcal/mol) |
| --- | --- | --- |
| CB(C)CCC(C)=O + hydrogen ([H][H]) ⇌ CB(C)CCC(C)O | hydrogenation of the C=O bond | -18.1 |
| CC(=O)NCOC(=O)CC=O + methylamine (CN) ⇌ CN=CCC(=O)OCNC(C)=O + water (O) | imine formation with methylamine | -6.5 |
| CC(=O)NCOC(=O)CC=O + water (O) ⇌ CC(=O)NCOC(=O)CC(O)O | hydration of the carbonyl group | -11.4 |
| CN(c1cnns1)c1scc(F)c1B(O)O + chlorine (ClCl) ⇌ CN(c1cnns1)c1sc(Cl)c(F)c1B(O)O + hydrogen chloride (Cl) | chlorination of the aromatic ring | -18.7 |
| CN(c1cnns1)c1scc(F)c1B(O)O + nitric acid (O[N+](=O)[O-]) ⇌ CN(c1snnc1[N+](=O)[O-])c1scc(F)c1B(O)O + water (O) | nitration of the aromatic ring with nitric acid | -22.4 |
| CC(=O)NC(F)CC(F)(F)F + methane (C) ⇌ CC(=O)NCF + CCC(F)(F)F | exchange of groups with methane | 3.1 |
| CC(=O)NC(F)CC(F)(F)F + water (O) ⇌ acetic acid (CC(=O)O) + NC(F)CC(F)(F)F | hydrolysis of the C(=O)-N bond | 0.1 |
| CCCC(N)c1ccc(F)cc1 + chlorine (ClCl) ⇌ CCCC(N)c1ccc(F)cc1Cl + hydrogen chloride (Cl) | chlorination of the aromatic ring | -27.9 |
| CCCC(N)c1ccc(F)cc1 + methane (C) ⇌ CCCCN + Cc1ccc(F)cc1 | exchange of groups with methane | 6.2 |
| CC(C)CBC(=O)O + chlorine (ClCl) ⇌ CC(CCl)CBC(=O)O + hydrogen chloride (Cl) | chlorination of a saturated carbon | -29.0 |
| CC(C)CBC(=O)O + methylamine (CN) ⇌ CNC(=O)BCC(C)C + water (O) | condensation of the acid with methylamine | -5.1 |